# Tautomers, computed (gas phase, 298.15 K, ±1.2 kJ/mol)

{"tautomer_a": "C=CCC=CO", "tautomer_b": "C=CCCC=O", "delta_h_a_to_b_kj_per_mol": -33, "delta_g_a_to_b_kj_per_mol": -34, "b_at_equilibrium": ">99"}